**Acidities, computed (gas phase, 298.15 K, machine-learned potential, ±0.5 kcal/mol)**

FC(S)Cc1ccncc1:

| ion formed | atom | deprotonation enthalpy (kcal/mol) |
| --- | --- | --- |
| FC([S-])Cc1ccncc1 | S | 337.7 |

FCC(F)CS:

| ion formed | atom | deprotonation enthalpy (kcal/mol) |
| --- | --- | --- |
| FCC(F)C[S-] | S | 342.0 |

N#CCC(F)C(F)F:

| ion formed | atom | deprotonation enthalpy (kcal/mol) |
| --- | --- | --- |
| N#C[CH-]C(F)C(F)F | C | 349.8 |